Calculated bond dissociation enthalpies of CC(=O)NCC(C)(C)C(=O)O (gas phase, 298.15 K, from a machine-learned potential, ±0.5 kcal/mol)

bond: radicals formed | bond dissociation enthalpy (kcal/mol)
N-H: CC(=O)[N]CC(C)(C)C(=O)O + hydrogen atom, [H] | 110.2
O-H: CC(=O)NCC(C)(C)C([O])=O + hydrogen atom, [H] | 109.9
C-O: CC(=O)NCC(C)(C)[C]=O + hydroxyl radical, [OH] | 109.2
C-H: [CH2]C(C)(CNC(C)=O)C(=O)O + hydrogen atom, [H] | 102.3
C-N: CC([NH])=O + [CH2]C(C)(C)C(=O)O | 99.1
C-N: acetyl radical, C[C]=O + CC(C)(C[NH])C(=O)O | 98.6
C-H: [CH2]C(=O)NCC(C)(C)C(=O)O + hydrogen atom, [H] | 98.5
C-H: CC(=O)N[CH]C(C)(C)C(=O)O + hydrogen atom, [H] | 94.7
C-C: C[C](C)CNC(C)=O + O=[C]O | 92.3
C-C: methyl radical, [CH3] + CC(C)(CN[C]=O)C(=O)O | 88.5
C-C: C[C](CNC(C)=O)C(=O)O + methyl radical, [CH3] | 82.1
C-C: [CH2]NC(C)=O + C[C](C)C(=O)O | 75.8